Computed electron affinities of radicals (gas phase, 298.15 K, machine-learned potential, ±1.8 kJ/mol)

{"radical": "[O]CC1C=CCC1", "anion": "[O-]CC1C=CCC1", "electron_affinity_kj_per_mol": 185}